# Bond lengths and angles, calculated (gas phase, atoms numbered as in the SMILES, hydrogens last)

## O=C(NCN[C@H]1CCCN1CCO)[C@H]1CCC[C@@H]2CCC[C@@H]2C1

{"bond": "O1=C2", "length_angstrom": 1.222}
{"bond": "C2-N3", "length_angstrom": 1.358}
{"bond": "N3-C4", "length_angstrom": 1.454}
{"bond": "C4-N5", "length_angstrom": 1.447}
{"bond": "N5-C6", "length_angstrom": 1.458}
{"bond": "C6-C7", "length_angstrom": 1.551}
{"bond": "C7-C8", "length_angstrom": 1.532}
{"bond": "C8-C9", "length_angstrom": 1.516}
{"bond": "C9-N10", "length_angstrom": 1.459}
{"bond": "N10-C11", "length_angstrom": 1.462}
{"bond": "C11-C12", "length_angstrom": 1.517}
{"bond": "C12-O13", "length_angstrom": 1.409}
{"bond": "C2-C14", "length_angstrom": 1.514}
{"bond": "C14-C15", "length_angstrom": 1.534}
{"bond": "C15-C16", "length_angstrom": 1.530}
{"bond": "C16-C17", "length_angstrom": 1.529}
{"bond": "C17-C18", "length_angstrom": 1.532}
{"bond": "C18-C19", "length_angstrom": 1.553}
{"bond": "C19-C20", "length_angstrom": 1.537}
{"bond": "C20-C21", "length_angstrom": 1.525}
{"bond": "C21-C22", "length_angstrom": 1.529}
{"bond": "C22-C23", "length_angstrom": 1.528}
{"bond": "N10-C6", "length_angstrom": 1.461}
{"bond": "C23-C14", "length_angstrom": 1.532}
{"bond": "C22-C18", "length_angstrom": 1.549}

{"angle": "O1-C2-N3", "value_degrees": 121.3}
{"angle": "O1-C2-C14", "value_degrees": 122.8}
{"angle": "N3-C2-C14", "value_degrees": 115.9}
{"angle": "C2-N3-C4", "value_degrees": 120.8}
{"angle": "N3-C4-N5", "value_degrees": 116.3}
{"angle": "C4-N5-C6", "value_degrees": 114.9}
{"angle": "N5-C6-C7", "value_degrees": 115.2}
{"angle": "N5-C6-N10", "value_degrees": 111.2}
{"angle": "C7-C6-N10", "value_degrees": 104.7}
{"angle": "C6-C7-C8", "value_degrees": 105.4}
{"angle": "C7-C8-C9", "value_degrees": 102.3}
{"angle": "C8-C9-N10", "value_degrees": 103.2}
{"angle": "C9-N10-C11", "value_degrees": 111.4}
{"angle": "C9-N10-C6", "value_degrees": 105.8}

## Nc1ccc(CCCc2ccncc2)cc1

{"bond": "N1-C2", "length_angstrom": 1.399}
{"bond": "C2:C3", "length_angstrom": 1.394}
{"bond": "C3:C4", "length_angstrom": 1.390}
{"bond": "C4:C5", "length_angstrom": 1.393}
{"bond": "C5-C6", "length_angstrom": 1.506}
{"bond": "C6-C7", "length_angstrom": 1.531}
{"bond": "C7-C8", "length_angstrom": 1.531}
{"bond": "C8-C9", "length_angstrom": 1.503}
{"bond": "C9:C10", "length_angstrom": 1.391}
{"bond": "C10:C11", "length_angstrom": 1.390}
{"bond": "C11:N12", "length_angstrom": 1.334}
{"bond": "N12:C13", "length_angstrom": 1.337}
{"bond": "C13:C14", "length_angstrom": 1.388}
{"bond": "C5:C15", "length_angstrom": 1.396}
{"bond": "C15:C16", "length_angstrom": 1.387}
{"bond": "C16:C2", "length_angstrom": 1.397}
{"bond": "C14:C9", "length_angstrom": 1.394}

{"angle": "N1-C2-C3", "value_degrees": 120.8}
{"angle": "N1-C2-C16", "value_degrees": 120.6}
{"angle": "C3-C2-C16", "value_degrees": 118.5}
{"angle": "C2-C3-C4", "value_degrees": 120.4}
{"angle": "C3-C4-C5", "value_degrees": 121.6}
{"angle": "C4-C5-C6", "value_degrees": 121.3}
{"angle": "C4-C5-C15", "value_degrees": 117.5}
{"angle": "C6-C5-C15", "value_degrees": 121.2}
{"angle": "C5-C6-C7", "value_degrees": 113.3}
{"angle": "C6-C7-C8", "value_degrees": 113.5}
{"angle": "C7-C8-C9", "value_degrees": 113.0}
{"angle": "C8-C9-C10", "value_degrees": 121.7}
{"angle": "C8-C9-C14", "value_degrees": 121.5}
{"angle": "C10-C9-C14", "value_degrees": 116.8}

## c1nnn(CS[C@H]2CCCOCC2)n1

{"bond": "C1:N2", "length_angstrom": 1.348}
{"bond": "N2:N3", "length_angstrom": 1.311}
{"bond": "N3:N4", "length_angstrom": 1.322}
{"bond": "N4-C5", "length_angstrom": 1.448}
{"bond": "C5-S6", "length_angstrom": 1.796}
{"bond": "S6-C7", "length_angstrom": 1.823}
{"bond": "C7-C8", "length_angstrom": 1.528}
{"bond": "C8-C9", "length_angstrom": 1.526}
{"bond": "C9-C10", "length_angstrom": 1.522}
{"bond": "C10-O11", "length_angstrom": 1.412}
{"bond": "O11-C12", "length_angstrom": 1.414}
{"bond": "C12-C13", "length_angstrom": 1.525}
{"bond": "N4:N14", "length_angstrom": 1.323}
{"bond": "N14:C1", "length_angstrom": 1.326}
{"bond": "C13-C7", "length_angstrom": 1.535}

{"angle": "N2-C1-N14", "value_degrees": 112.9}
{"angle": "C1-N2-N3", "value_degrees": 105.7}
{"angle": "N2-N3-N4", "value_degrees": 106.1}
{"angle": "N3-N4-C5", "value_degrees": 122.1}
{"angle": "N3-N4-N14", "value_degrees": 114.2}
{"angle": "C5-N4-N14", "value_degrees": 123.6}
{"angle": "N4-C5-S6", "value_degrees": 113.7}
{"angle": "C5-S6-C7", "value_degrees": 101.1}
{"angle": "S6-C7-C8", "value_degrees": 112.5}
{"angle": "S6-C7-C13", "value_degrees": 104.8}
{"angle": "C8-C7-C13", "value_degrees": 115.0}
{"angle": "C7-C8-C9", "value_degrees": 115.2}
{"angle": "C8-C9-C10", "value_degrees": 113.5}
{"angle": "C9-C10-O11", "value_degrees": 115.3}

## CC(=O)NCC(=O)/N=C/Cc1ccccc1

{"bond": "C1-C2", "length_angstrom": 1.504}
{"bond": "C2=O3", "length_angstrom": 1.221}
{"bond": "C2-N4", "length_angstrom": 1.358}
{"bond": "N4-C5", "length_angstrom": 1.442}
{"bond": "C5-C6", "length_angstrom": 1.521}
{"bond": "C6=O7", "length_angstrom": 1.205}
{"bond": "C6-N8", "length_angstrom": 1.404}
{"bond": "N8=C9", "length_angstrom": 1.269}
{"bond": "C9-C10", "length_angstrom": 1.499}
{"bond": "C10-C11", "length_angstrom": 1.511}
{"bond": "C11:C12", "length_angstrom": 1.395}
{"bond": "C12:C13", "length_angstrom": 1.391}
{"bond": "C13:C14", "length_angstrom": 1.391}
{"bond": "C14:C15", "length_angstrom": 1.391}
{"bond": "C15:C16", "length_angstrom": 1.391}
{"bond": "C16:C11", "length_angstrom": 1.394}

{"angle": "C1-C2-O3", "value_degrees": 122.7}
{"angle": "C1-C2-N4", "value_degrees": 116.6}
{"angle": "O3-C2-N4", "value_degrees": 120.7}
{"angle": "C2-N4-C5", "value_degrees": 119.7}
{"angle": "N4-C5-C6", "value_degrees": 114.4}
{"angle": "C5-C6-O7", "value_degrees": 121.6}
{"angle": "C5-C6-N8", "value_degrees": 114.8}
{"angle": "O7-C6-N8", "value_degrees": 123.2}
{"angle": "C6-N8-C9", "value_degrees": 119.0}
{"angle": "N8-C9-C10", "value_degrees": 121.1}
{"angle": "C9-C10-C11", "value_degrees": 110.2}
{"angle": "C10-C11-C12", "value_degrees": 121.0}
{"angle": "C10-C11-C16", "value_degrees": 120.1}
{"angle": "C12-C11-C16", "value_degrees": 118.9}

## C=CC[P@H]CC#N

{"bond": "C1=C2", "length_angstrom": 1.333}
{"bond": "C2-C3", "length_angstrom": 1.495}
{"bond": "C3-P4", "length_angstrom": 1.853}
{"bond": "P4-C5", "length_angstrom": 1.864}
{"bond": "C5-C6", "length_angstrom": 1.454}
{"bond": "C6#N7", "length_angstrom": 1.157}

{"angle": "C1-C2-C3", "value_degrees": 123.7}
{"angle": "C2-C3-P4", "value_degrees": 109.8}
{"angle": "C3-P4-C5", "value_degrees": 99.6}
{"angle": "P4-C5-C6", "value_degrees": 113.8}
{"angle": "C5-C6-N7", "value_degrees": 176.7}